Computed reaction energies (gas phase, 298.15 K, ±3 kJ/mol)

reaction,type,heat of reaction (kJ/mol)
CCc1cc2ccc(SC)cc2o1 + ClCl -> CCc1cc2ccc(SC)c(Cl)c2o1 + Cl,chlorination of the aromatic ring,-111.9
CCc1cc2ccc(SC)cc2o1 + ClCl -> CCc1cc2c(Cl)cc(SC)cc2o1 + Cl,chlorination of the aromatic ring,-121.3
C=Cc1cc(C(C)(C)C)ccn1 + BrBr -> CC(C)(C)c1ccnc(C(Br)CBr)c1,addition of bromine to the C=C bond,-114.1
C=Cc1cc(C(C)(C)C)ccn1 + O -> CC(O)c1cc(C(C)(C)C)ccn1,addition of water to the C=C bond,-49.4